Enthalpies of isomers of C5H6BNO2S (computed, isolated molecules, 298.15 K, from a machine-learned potential, ±1.9 kJ/mol):

| isomer | relative enthalpy (kJ/mol) |
| --- | --- |
| OB(O)c1cccnc1S | 0.0 |
| OB(O)c1ccc(S)cn1 | 2.1 |
| OB(O)[C@H]1Cc2sncc21 | 169.4 |